## Calculated tautomers (gas phase, 298.15 K, ±0.016 to 0.03 eV)

tautomer A,tautomer B,ΔH (A to B) (eV),ΔG (A to B) (eV),B at equilibrium (%)
ONC=C1C=C(Cl)C=N1,ON=Cc1cc(Cl)c[nH]1,-0.604,-0.619,>99
O=NCc1cc(Cl)c[nH]1,ON=Cc1cc(Cl)c[nH]1,-0.923,-0.879,>99
O=C1COC(=C=NO)C1,ON=Cc1cc(O)co1,-1.171,-1.105,>99
O=NC=C1C=C(O)CO1,ON=Cc1cc(O)co1,-0.694,-0.707,>99
O=NC=C1CC(O)=CO1,ON=Cc1cc(O)co1,-1.111,-1.109,>99
ON=C=C1C=C(O)CO1,ON=Cc1cc(O)co1,-1.468,-1.421,>99
ONC=C1C=CN=C1,ON=Cc1cc[nH]c1,-1.101,-1.086,>99
O=NCc1cc[nH]c1,ON=Cc1cc[nH]c1,-0.826,-0.781,>99
O=NCc1cc[nH]n1,ON=Cc1cc[nH]n1,-0.783,-0.753,>99
ON=C=C1C=CNN1,ON=Cc1cc[nH]n1,-2.382,-2.340,>99
O=NCc1ccn[nH]1,ON=Cc1cc[nH]n1,-0.842,-0.810,>99
ON=Cc1ccn[nH]1,ON=Cc1cc[nH]n1,0.052,0.033,22
O=C1C=CC(C=NO)=CC1CCCC1CCNC1,ON=Cc1ccc(O)c(CCCC2CCNC2)c1,-0.847,-0.824,>99
O=C1C=CC(=CNO)C=C1CCCC1CCNC1,ON=Cc1ccc(O)c(CCCC2CCNC2)c1,-0.924,-0.920,>99
O=NCC1=CC(CCCC2CCNC2)C(=O)C=C1,ON=Cc1ccc(O)c(CCCC2CCNC2)c1,-1.623,-1.632,>99
O=NCc1ccc(O)c(CCCC2CCNC2)c1,ON=Cc1ccc(O)c(CCCC2CCNC2)c1,-0.801,-0.774,>99
O=NCc1ccc[nH]1,ON=Cc1ccc[nH]1,-0.925,-0.875,>99
ONC=C1C=CC=N1,ON=Cc1ccc[nH]1,-0.659,-0.674,>99
O=NC(OC(F)(F)F)c1cccc(C=NO)c1,ON=Cc1cccc(C(=NO)OC(F)(F)F)c1,-0.743,-0.722,>99
O=NCc1cccc(C(N=O)OC(F)(F)F)c1,ON=Cc1cccc(C(=NO)OC(F)(F)F)c1,-1.539,-1.507,>99
O=NCc1cccc(C(=NO)OC(F)(F)F)c1,ON=Cc1cccc(C(=NO)OC(F)(F)F)c1,-0.798,-0.782,>99
O=NCc1cccc(C(F)F)c1,ON=Cc1cccc(C(F)F)c1,-0.789,-0.776,>99